# Bond dissociation enthalpies of FC(F)(F)CNCCl (calculated, gas phase, 298.15 K, machine-learned potential, ±0.02 eV)

bond: radicals formed, bond dissociation enthalpy (eV)
- C-F: fluorine atom ([F]) + F[C](F)CNCCl, 5.538
- C-C: F[C](F)F + [CH2]NCCl, 4.045
- C-N: [CH2]C(F)(F)F + [NH]CCl, 3.807
- C-N: [NH]CC(F)(F)F + [CH2]Cl, 3.763
- C-Cl: [CH2]NCC(F)(F)F + chlorine atom ([Cl]), 3.534
- C-H: FC(F)(F)[CH]NCCl + hydrogen atom ([H]), 4.081
- N-H: FC(F)(F)C[N]CCl + hydrogen atom ([H]), 4.345
- C-H: FC(F)(F)CN[CH]Cl + hydrogen atom ([H]), 4.184